**Bond dissociation enthalpy by substituent (calculated, gas phase, 298.15 K, ±0.5 kcal/mol)**

substituent,molecule,product,bond dissociation enthalpy (kcal/mol)
nitro,C=CC(O)(C#N)C[N+](=O)[O-],C=C[C](O)C[N+](=O)[O-] + [C]#N,93.9
bromo,C=CC(O)(C#N)CBr,C=C[C](O)CBr + [C]#N,94.6
fluoro,C=CC(O)(C#N)CF,C=C[C](O)CF + [C]#N,96.6
H,C=CC(C)(O)C#N,C=C[C](C)O + [C]#N,96.9
acetyl,C=CC(O)(C#N)CC(C)=O,C=C[C](O)CC(C)=O + [C]#N,97.5
phenyl,C=CC(O)(C#N)Cc1ccccc1,C=C[C](O)Cc1ccccc1 + [C]#N,98.3